**Isomers of C10H18S (calculated, isolated molecules, 298.15 K, ±0.9 kJ/mol)**

isomer: enthalpy above the lowest of these (kJ/mol)
C1CC[C@@H]2CCSCC[C@H]2C1: 0
C1CC[C@H]2CCSCC[C@H]2C1: 4